A relaxed molecule, calculated positions (bohr). Atoms in the order of the SMILES, hydrogens last

atom x y z
C1 3.865 1.698 -4.223
C2 3.379 0.004 -1.951
C3 0.609 -0.030 -1.188
C4 -0.519 2.445 -0.200
C5 -2.816 1.619 1.359
C6 -1.898 -0.760 2.700
C7 -3.947 -2.575 3.574
O8 -6.090 -1.918 3.900
O9 -3.178 -4.939 4.025
C10 0.035 -1.901 0.899
O11 0.954 -3.987 1.139
H12 5.852 1.666 -4.753
H13 2.764 1.070 -5.849
H14 3.350 3.651 -3.828
H15 4.501 0.646 -0.339
H16 3.975 -1.926 -2.354
H17 -0.528 -0.677 -2.800
H18 -1.014 3.754 -1.704
H19 0.865 3.381 1.016
H20 -3.477 3.057 2.665
H21 -4.395 1.132 0.127
H22 -0.821 -0.256 4.398
H23 -1.465 -5.147 3.382

SMILES: CC[C@@H]1CC[C@@H](C(=O)O)C1=O